## Bond lengths and angles, computed (gas phase, atoms numbered as in the SMILES, hydrogens last)

### C[C@H](c1ccccc1)[C@H]1C[C@@H]2CNC[C@@]3(P(C)C)NCC[C@@]23C1

bond	length (Å)
C1-C2	1.526
C2-C3	1.515
C3:C4	1.394
C4:C5	1.393
C5:C6	1.389
C6:C7	1.392
C7:C8	1.388
C2-C9	1.542
C9-C10	1.539
C10-C11	1.528
C11-C12	1.518
C12-N13	1.455
N13-C14	1.455
C14-C15	1.530
C15-P16	1.897
P16-C17	1.840
P16-C18	1.839
C15-N19	1.469
N19-C20	1.478
C20-C21	1.536
C21-C22	1.533
C22-C23	1.537
C8:C3	1.397
C23-C9	1.547
C22-C11	1.551
C22-C15	1.555

angle	value (degrees)
C1-C2-C3	113.0
C1-C2-C9	113.7
C3-C2-C9	109.6
C2-C3-C4	122.9
C2-C3-C8	119.0
C4-C3-C8	118.1
C3-C4-C5	120.9
C4-C5-C6	120.4
C5-C6-C7	119.4
C6-C7-C8	120.0
C7-C8-C3	121.3
C2-C9-C10	114.0
C2-C9-C23	115.1
C10-C9-C23	105.5

### C[C@H](c1ccccc1)[C@@H]1C[C@H]2CNC[C@]3(P(C)C)NCC[C@@]23C1

bond	length (Å)
C1-C2	1.526
C2-C3	1.514
C3:C4	1.398
C4:C5	1.391
C5:C6	1.390
C6:C7	1.390
C7:C8	1.391
C2-C9	1.547
C9-C10	1.564
C10-C11	1.515
C11-C12	1.509
C12-N13	1.496
N13-C14	1.485
C14-C15	1.522
C15-P16	1.962
P16-C17	1.850
P16-C18	1.843
C15-N19	1.456
N19-C20	1.502
C20-C21	1.558
C21-C22	1.533
C22-C23	1.552
C8:C3	1.397
C23-C9	1.565
C22-C11	1.532
C22-C15	1.538

angle	value (degrees)
C1-C2-C3	112.7
C1-C2-C9	110.2
C3-C2-C9	113.2
C2-C3-C4	122.5
C2-C3-C8	119.8
C4-C3-C8	117.7
C3-C4-C5	121.1
C4-C5-C6	120.4
C5-C6-C7	119.3
C6-C7-C8	120.1
C7-C8-C3	121.4
C2-C9-C10	113.5
C2-C9-C23	113.8
C10-C9-C23	106.1